**Tautomeric equilibria, computed (gas phase, 298.15 K, ±1.5 kJ/mol)**

tautomer A: tautomer B | ΔH (A to B) (kJ/mol) | ΔG (A to B) (kJ/mol)
CC(O)=CCN=C=O: CC(=O)CCN=C=O | -46 | -48
C=C(O)CCN=C=O: CC(=O)CCN=C=O | -46 | -49
C=C(O)CN=C=O: CC(=O)CN=C=O | -54 | -57
CC(O)=CN=C=O: CC(=O)CN=C=O | -26 | -29
C=C(O)OCN=C=O: CC(=O)OCN=C=O | -111 | -113
NC(O)=CN=C=O: NC(=O)CN=C=O | -83 | -85
N=C(O)CN=C=O: NC(=O)CN=C=O | -50 | -52
O=C=NCC=C(O)O: O=C=NCCC(=O)O | -104 | -103
O=C=NC=[N+]([O-])O: O=C=NC[N+](=O)[O-] | -36 | -38
CC(O)=CCN=C=S: CC(=O)CCN=C=S | -46 | -47
C=C(O)CCN=C=S: CC(=O)CCN=C=S | -45 | -48
C=C(O)NCN=C=S: CC(=O)NCN=C=S | -92 | -97
CC(O)=NCN=C=S: CC(=O)NCN=C=S | -46 | -50
COC(O)=CN=C=S: COC(=O)CN=C=S | -84 | -88
NC(O)=CN=C=S: NC(=O)CN=C=S | -74 | -76
N=C(O)CN=C=S: NC(=O)CN=C=S | -50 | -52
OC=CN=C=S: O=CCN=C=S | -8 | -10
[O-][N+](O)=CN=C=S: O=[N+]([O-])CN=C=S | -35 | -37